Calculated proton affinities (gas phase, 298.15 K, from a machine-learned potential, ±0.5 kcal/mol)

**CC(C)C1CCCN1**

ion formed: atom; proton affinity (kcal/mol)
CC(C)C1CCC[NH2+]1: N; 230.8

**CC(=O)OCCO**

CC(=O)[OH+]CCO: O; 183.9

**O=C1OCCC1CCO**

OCCC1CCOC1=[OH+]: O; 215.8
O=C1[OH+]CCC1CCO: O; 189.6

**CCCSCOC(C)=O**

CCCSCOC(C)=[OH+]: O; 202.1
CCC[SH+]COC(C)=O: S; 201.1

**C=C(C)C(=O)O**

C=C(C)C(O)=[OH+]: O; 194.0

**OCC1NCCCS1**

OCC1[NH2+]CCCS1: N; 226.0
OCC1NCCC[SH+]1: S; 208.5

**CNc1cncs1**

CNc1c[nH+]cs1: N; 224.4
C[NH2+]c1cncs1: N; 207.2

**OCOc1nn[nH]n1**

OCOc1n[nH]n[nH+]1: N; 204.9
OCOc1nn[nH][nH+]1: N; 191.6
OCOc1n[nH][nH+]n1: N; 187.6

**CSN1CCC(CN)C1**

CS[NH+]1CCC(CN)C1: N; 234.1
CSN1CCC(C[NH3+])C1: N; 231.1
C[SH+]N1CCC(CN)C1: S; 209.3

**C=CCCCOC=O**

C=CCCCOC=[OH+]: O; 193.0
C=CCCC[OH+]C=O: O; 182.1

**OCCC1=CCCC1**

[OH2+]CCC1=CCCC1: O; 196.1